Calculated electron affinities of radicals (gas phase, 298.15 K, ±2 kJ/mol)

| radical | anion | electron affinity (kJ/mol) |
| --- | --- | --- |
| CS(=O)(=O)c1cc(C[NH])no1 | CS(=O)(=O)c1cc(C[NH-])no1 | 160.1 |
| [CH2]S(=O)c1cc(-c2ccc([N+](=O)[O-])cc2)on1 | [CH2-]S(=O)c1cc(-c2ccc([N+](=O)[O-])cc2)on1 | 236.9 |
| CS(=O)(=O)c1cc([NH])no1 | CS(=O)(=O)c1cc([NH-])no1 | 251.9 |
| [CH2]S(=O)(=O)c1cc(N)no1 | [CH2-]S(=O)(=O)c1cc(N)no1 | 266.4 |
| [CH2]S(=O)(=O)c1cc(Cc2ccccc2)no1 | [CH2-]S(=O)(=O)c1cc(Cc2ccccc2)no1 | 271.8 |
| [CH2]S(=O)(=O)c1ccno1 | [CH2-]S(=O)(=O)c1ccno1 | 274.3 |
| [CH2]S(=O)(=O)c1cc(CN)no1 | [CH2-]S(=O)(=O)c1cc(CN)no1 | 275.1 |
| [CH2]S(=O)(=O)c1cc([SiH3])no1 | [CH2-]S(=O)(=O)c1cc([SiH3])no1 | 279.3 |
| [CH2]S(=O)(=O)c1cc(S)no1 | [CH2-]S(=O)(=O)c1cc(S)no1 | 285.8 |
| [CH2]S(=O)(=O)c1cc([N+](=O)[O-])on1 | [CH2-]S(=O)(=O)c1cc([N+](=O)[O-])on1 | 307.2 |
| CS(=O)(=O)c1cc([S])no1 | CS(=O)(=O)c1cc([S-])no1 | 318.5 |